Calculated conformers (gas phase, atoms numbered as in the SMILES, hydrogens last, ±0.1 kcal/mol)

**COCOCCl**

conformer	shape	energy above the lowest (kcal/mol)
1	C1-O2-C3-O4 71°; O2-C3-O4-C5 66°; C3-O4-C5-Cl6 74°	0.00
2	C1-O2-C3-O4 172°; O2-C3-O4-C5 -62°; C3-O4-C5-Cl6 -70°	2.42
3	C1-O2-C3-O4 72°; O2-C3-O4-C5 178°; C3-O4-C5-Cl6 74°	2.55
4	C1-O2-C3-O4 -68°; O2-C3-O4-C5 164°; C3-O4-C5-Cl6 71°	2.60
5	C1-O2-C3-O4 -66°; O2-C3-O4-C5 -65°; C3-O4-C5-Cl6 -173°	3.68

**COCOCN(C)C**

conformer	shape	energy above the lowest (kcal/mol)
1	C1-O2-C3-O4 65°; O2-C3-O4-C5 68°; C3-O4-C5-N6 178°; O4-C5-N6-C7 66°	0.00
2	C1-O2-C3-O4 66°; O2-C3-O4-C5 67°; C3-O4-C5-N6 175°; O4-C5-N6-C7 -67°	2.33
3	C1-O2-C3-O4 180°; O2-C3-O4-C5 -68°; C3-O4-C5-N6 -170°; O4-C5-N6-C7 63°	2.52
4	C1-O2-C3-O4 -66°; O2-C3-O4-C5 164°; C3-O4-C5-N6 64°; O4-C5-N6-C7 -172°	2.72
5	C1-O2-C3-O4 -67°; O2-C3-O4-C5 -100°; C3-O4-C5-N6 60°; O4-C5-N6-C7 65°	2.78

**COCOCNC(C)=O**

conformer	shape	energy above the lowest (kcal/mol)
1	C1-O2-C3-O4 67°; O2-C3-O4-C5 69°; C3-O4-C5-N6 -81°; O4-C5-N6-C7 -95°; C5-N6-C7-C8 174°	0.00
2	C1-O2-C3-O4 69°; O2-C3-O4-C5 63°; C3-O4-C5-N6 -85°; O4-C5-N6-C7 -71°; C5-N6-C7-C8 -21°	0.64
3	C1-O2-C3-O4 68°; O2-C3-O4-C5 62°; C3-O4-C5-N6 64°; O4-C5-N6-C7 70°; C5-N6-C7-C8 11°	1.23
4	C1-O2-C3-O4 71°; O2-C3-O4-C5 69°; C3-O4-C5-N6 174°; O4-C5-N6-C7 79°; C5-N6-C7-C8 15°	2.31
5	C1-O2-C3-O4 -69°; O2-C3-O4-C5 -175°; C3-O4-C5-N6 -75°; O4-C5-N6-C7 97°; C5-N6-C7-C8 -178°	2.46

**COCOCS(C)(=O)=O**

conformer	shape	energy above the lowest (kcal/mol)
1	C1-O2-C3-O4 -68°; O2-C3-O4-C5 -67°; C3-O4-C5-S6 -92°; O4-C5-S6-C7 -59°	0.00
2	C1-O2-C3-O4 -67°; O2-C3-O4-C5 -61°; C3-O4-C5-S6 141°; O4-C5-S6-C7 56°	1.04
3	C1-O2-C3-O4 -69°; O2-C3-O4-C5 -76°; C3-O4-C5-S6 88°; O4-C5-S6-C7 -92°	1.68
4	C1-O2-C3-O4 69°; O2-C3-O4-C5 -156°; C3-O4-C5-S6 -81°; O4-C5-S6-C7 -60°	2.45
5	C1-O2-C3-O4 172°; O2-C3-O4-C5 -66°; C3-O4-C5-S6 -89°; O4-C5-S6-C7 -60°	2.48

**COCOCc1ccccc1**

conformer	shape	energy above the lowest (kcal/mol)
1	C1-O2-C3-O4 65°; O2-C3-O4-C5 65°; C3-O4-C5-C6 67°; O4-C5-C6-C7 -124°	0.00
2	C1-O2-C3-O4 -66°; O2-C3-O4-C5 -66°; C3-O4-C5-C6 -178°; O4-C5-C6-C7 -141°	0.61
3	C1-O2-C3-O4 -66°; O2-C3-O4-C5 -64°; C3-O4-C5-C6 95°; O4-C5-C6-C7 -106°	0.67
4	C1-O2-C3-O4 176°; O2-C3-O4-C5 -63°; C3-O4-C5-C6 -62°; O4-C5-C6-C7 122°	2.48
5	C1-O2-C3-O4 173°; O2-C3-O4-C5 -65°; C3-O4-C5-C6 -63°; O4-C5-C6-C7 126°	2.52

**COCOCc1cccs1**

conformer	shape	energy above the lowest (kcal/mol)
1	C1-O2-C3-O4 -66°; O2-C3-O4-C5 -63°; C3-O4-C5-C6 -64°; O4-C5-C6-C7 112°	0.00
2	C1-O2-C3-O4 65°; O2-C3-O4-C5 65°; C3-O4-C5-C6 174°; O4-C5-C6-C7 126°	0.95
3	C1-O2-C3-O4 -65°; O2-C3-O4-C5 -64°; C3-O4-C5-C6 94°; O4-C5-C6-C7 -107°	0.95
4	C1-O2-C3-O4 -66°; O2-C3-O4-C5 -68°; C3-O4-C5-C6 174°; O4-C5-C6-C7 111°	1.05
5	C1-O2-C3-O4 -65°; O2-C3-O4-C5 -66°; C3-O4-C5-C6 -177°; O4-C5-C6-C7 54°	1.77